**Dissociation curves (calculated, isolated molecules, molecules kept rigid in the shapes that they have in contact, zero with the same shapes far apart, machine-learned potential, ±0.1 kcal/mol)**

**CP(C)CBr and C1CCOC1 (tetrahydrofuran), Br···C**

distance (Å): interaction energy (kcal/mol)
- 3.57: -2.5
- 3.77: -4.6
- 3.97: -5.1
- 4.17: -4.8
- 4.37: -4.3
- 4.67: -3.3
- 4.97: -2.5
- 5.47: -1.6
- 5.97: -1.0
- 6.97: -0.4
- 7.97: -0.2
- 9.97: -0.1

**CN (methylamine) and CSC (dimethyl sulfide), H···S**

- 2.26: -1.8
- 2.46: -3.9
- 2.66: -4.3
- 2.86: -4.1
- 3.06: -3.5
- 3.36: -2.7
- 3.66: -2.0
- 4.16: -1.2
- 4.66: -0.7
- 5.66: -0.3
- 6.66: -0.2
- 8.66: -0.1

**C[N+](C)(C)C (tetramethylammonium) and COC (dimethyl ether), C···O**

- 2.88: -8.7
- 3.08: -11.1
- 3.28: -11.6
- 3.48: -11.3
- 3.68: -10.5
- 3.98: -9.1
- 4.28: -7.7
- 4.78: -5.9
- 5.28: -4.6
- 6.28: -3.0
- 7.28: -2.0
- 9.28: -1.1

**O (water) and CC(=O)O (acetic acid), O···H**

- 1.40: -3.6
- 1.60: -9.7
- 1.80: -11.0
- 2.00: -10.3
- 2.20: -9.0
- 2.50: -6.8
- 2.80: -5.0
- 3.30: -2.9
- 3.80: -1.7
- 4.80: -0.7
- 5.80: -0.3
- 7.80: -0.1

**CC#C[C@@H](C)F and O (water), C···O**

- 2.74: -2.6
- 2.94: -4.5
- 3.14: -4.9
- 3.34: -4.7
- 3.54: -4.2
- 3.84: -3.4
- 4.14: -2.7
- 4.64: -1.8
- 5.14: -1.2
- 6.14: -0.6
- 7.14: -0.4
- 9.14: -0.2

**CN (methylamine) and CS (methanethiol), N···S**

- 3.13: -1.7
- 3.33: -3.4
- 3.53: -3.7
- 3.73: -3.5
- 3.93: -3.1
- 4.23: -2.4
- 4.53: -1.7
- 5.03: -1.1
- 5.53: -0.7
- 6.53: -0.3
- 7.53: -0.1
- 9.53: -0.1